# Computed conformers (isolated molecules, atoms numbered as in the SMILES, hydrogens last, ±0.004 eV)

## C=CN[C@@H](C(=O)O)C1CC1

conformer,shape,energy above the lowest (eV)
1,C1-C2-N3-C4 19°; C2-N3-C4-C5 142°; N3-C4-C5-O6 5°; C4-C5-O7-H16 -178°; N3-C4-C8-C9 -47°; hydrogen bond N3-H···O6 2.16 Å,0.000
2,C1-C2-N3-C4 14°; C2-N3-C4-C5 63°; N3-C4-C5-O6 39°; C4-C5-O7-H16 -177°; N3-C4-C8-C9 84°,0.062
3,C1-C2-N3-C4 -155°; C2-N3-C4-C5 139°; N3-C4-C5-O6 6°; C4-C5-O7-H16 -178°; N3-C4-C8-C9 -42°; hydrogen bond N3-H···O6 2.18 Å,0.103
4,C1-C2-N3-C4 16°; C2-N3-C4-C5 134°; N3-C4-C5-O6 15°; C4-C5-O7-H16 -178°; N3-C4-C8-C9 85°,0.108

## C=C(C)[C@@H]1CC[C@@H]1SC

conformer,shape,energy above the lowest (eV)
1,C1-C2-C4-C5 -5°; C6-C7-S8-C9 75°,0.000
2,C1-C2-C4-C5 -140°; C6-C7-S8-C9 -179°,0.043
3,C1-C2-C4-C5 -8°; C6-C7-S8-C9 -44°,0.044
4,C1-C2-C4-C5 -146°; C6-C7-S8-C9 -177°,0.061
5,C1-C2-C4-C5 7°; C6-C7-S8-C9 71°,0.076

## c1[nH]cc2c1CC[C@@H]1CC[C@H]21

conformer,shape,energy above the lowest (eV)
1,differs in other angles,0.000
2,differs in other angles,0.003